A distorted molecule, calculated positions (Å), displacements from the relaxed shape (Å), forces (meV/Å, ±9) and work on the way back, half of force times distance (meV). Atoms in the order of the SMILES, hydrogens last

O/C=C\[C@H]1C[C@H]1Cl

atom x y z dx dy dz Fx Fy Fz work
O1 1.503 1.731 -0.763 -0.087 0.066 0.007 -484 1407 3271 -79
C2 1.689 0.463 -1.156 0.171 0.074 0.070 -5048 -2256 2941 412
C3 0.855 -0.533 -0.586 0.011 0.073 0.058 2933 2456 81 -108
C4 0.192 -0.423 0.737 0.110 0.007 0.121 -8499 2087 -9680 1046
C5 -1.237 0.726 0.842 -0.202 0.122 0.150 573 -6338 -11077 1275
C6 -1.486 -0.850 0.814 -0.133 0.004 0.109 3528 2741 -1369 304
Cl7 -2.103 -1.588 -0.753 0.027 -0.017 -0.064 370 793 2085 68
H8 0.961 1.757 0.230 -0.090 0.029 0.204 2112 -722 -4284 542
H9 2.086 0.145 -2.088 0.010 -0.113 0.052 890 1001 -739 71
H10 1.067 -1.400 -1.132 0.198 0.181 -0.023 -443 -1944 -6 220
H11 0.521 -0.582 1.579 -0.114 0.005 0.044 3859 -1428 8252 42
H12 -1.405 1.224 -0.393 -0.141 0.094 -0.169 556 -1145 4589 481
H13 -1.056 1.088 1.692 0.128 -0.070 0.086 324 3781 6424 -165
H14 -1.664 -1.303 1.781 0.033 -0.001 0.159 -671 -430 -487 50

Sum of the work: 4160 meV. Energy above the relaxed shape: 4850 meV